## Vibrations (computed, isolated molecules, harmonic)

### C=C[C@H]1CCC[C@@H](Cc2ccccc2)O1, C14H18O

Harmonic vibrations (cm^-1): 28, 43, 59, 88, 137, 150, 177, 226, 283, 299, 345, 374, 411, 423, 438, 477, 508, 554, 573, 620, 629, 669, 712, 763, 822, 828, 860, 866, 888, 916, 927, 942, 947, 971, 988, 1004, 1012, 1019, 1027, 1035, 1050, 1074, 1078, 1116, 1126, 1147, 1163, 1171, 1174, 1199, 1230, 1234, 1248, 1293, 1313, 1317, 1330, 1333, 1346, 1359, 1369, 1379, 1386, 1409, 1416, 1453, 1477, 1485, 1487, 1496, 1501, 1534, 1632, 1655, 1696, 2937, 2956, 3023, 3028, 3036, 3047, 3082, 3088, 3092, 3098, 3151, 3164, 3168, 3171, 3185, 3194, 3207, 3255
Zero-point energy: 757 kJ/mol
Entropy at 298.15 K (vibrations below 60 cm^-1 counted as 60): 485.2 J/(mol K)
Rotational constants (GHz): 1.496, 0.279, 0.260

### C=C[C@H]1CCC[C@H](F)O1, C7H11FO

Harmonic vibrations (cm^-1): 81, 138, 158, 210, 271, 347, 384, 440, 483, 538, 582, 656, 729, 814, 875, 898, 921, 947, 950, 987, 1015, 1030, 1063, 1077, 1129, 1147, 1178, 1209, 1252, 1290, 1317, 1336, 1365, 1381, 1390, 1397, 1406, 1426, 1455, 1478, 1487, 1505, 1698, 3013, 3038, 3048, 3052, 3089, 3098, 3109, 3110, 3155, 3168, 3257
Zero-point energy: 452 kJ/mol
Entropy at 298.15 K (vibrations below 60 cm^-1 counted as 60): 374.2 J/(mol K)
Rotational constants (GHz): 2.733, 1.286, 1.033

### C=C[C@H]1CCC[C@@H](N(C)C)O1, C9H17NO

Harmonic vibrations (cm^-1): 60, 86, 124, 134, 165, 218, 234, 259, 281, 321, 364, 372, 441, 452, 482, 541, 562, 616, 674, 845, 859, 882, 920, 930, 945, 972, 1013, 1029, 1036, 1053, 1072, 1088, 1116, 1124, 1153, 1166, 1180, 1196, 1225, 1258, 1292, 1312, 1329, 1333, 1343, 1369, 1378, 1387, 1407, 1432, 1443, 1451, 1475, 1480, 1488, 1491, 1504, 1507, 1512, 1527, 1696, 2931, 2971, 2992, 2996, 3024, 3036, 3053, 3080, 3084, 3090, 3092, 3108, 3120, 3140, 3151, 3164, 3254
Zero-point energy: 663 kJ/mol
Entropy at 298.15 K (vibrations below 60 cm^-1 counted as 60): 438.5 J/(mol K)
Rotational constants (GHz): 1.450, 0.900, 0.648